# Computed bond strengths of O=C(OCF)OCc1ccc([N+](=O)[O-])cc1 (gas phase, 298.15 K, some bonds left out, ±0.6 kcal/mol)

bond: radicals formed | bond dissociation enthalpy (kcal/mol)
C-H: O=C(OCF)OCc1c[c]c([N+](=O)[O-])cc1 + hydrogen atom, [H] | 115.7
C-F: [CH2]OC(=O)OCc1ccc([N+](=O)[O-])cc1 + fluorine atom, [F] | 115.6
C-H: O=C(OCF)OCc1[c]cc([N+](=O)[O-])cc1 + hydrogen atom, [H] | 113.8
C-C: [CH2]OC(=O)OCF + O=[N+]([O-])c1cc[c]cc1 | 102.9
C-H: O=C(O[CH]F)OCc1ccc([N+](=O)[O-])cc1 + hydrogen atom, [H] | 102.5
C-O: O=[C]OCF + [O]Cc1ccc([N+](=O)[O-])cc1 | 102.3
C-O: O=[C]OCc1ccc([N+](=O)[O-])cc1 + [O]CF | 97.3
C-O: [O]C(=O)OCc1ccc([N+](=O)[O-])cc1 + [CH2]F | 95.1
C-H: O=C(O[CH]c1ccc([N+](=O)[O-])cc1)OCF + hydrogen atom, [H] | 85.8
C-O: [O]C(=O)OCF + [CH2]c1ccc([N+](=O)[O-])cc1 | 76.9